## Computed bond dissociation enthalpies (gas phase, 298.15 K, some bonds left out, machine-learned potential, ±0.6 kcal/mol)

### CC(O)CO[N+](=O)[O-]

bond	radicals formed	bond dissociation enthalpy (kcal/mol)
N-O	CC(O)C[O] + O=[N+][O-]	40.6
C-O	[CH2]C(C)O + [O][N+](=O)[O-]	84.2
C-C	[CH3] (methyl radical) + O=[N+]([O-])OC[CH]O	85.6
C-C	C[CH]O + [CH2]O[N+](=O)[O-]	87.5
C-H	C[C](O)CO[N+](=O)[O-] + [H] (hydrogen atom)	94.5
C-O	C[CH]CO[N+](=O)[O-] + [OH] (hydroxyl radical)	95.8
C-H	[CH2]C(O)CO[N+](=O)[O-] + [H] (hydrogen atom)	103.2
O-H	CC([O])CO[N+](=O)[O-] + [H] (hydrogen atom)	108.4

### CS(=O)(=O)c1ccc2cc(CN)oc2c1

bond	radicals formed	bond dissociation enthalpy (kcal/mol)
C-N	[CH2]c1cc2ccc(S(C)(=O)=O)cc2o1 + [NH2] (amino radical)	70.3
C-S	[CH3] (methyl radical) + NCc1cc2ccc([S](=O)=O)cc2o1	71.7
C-H	CS(=O)(=O)c1ccc2cc([CH]N)oc2c1 + [H] (hydrogen atom)	79.1
C-S	C[S](=O)=O + NCc1cc2cc[c]cc2o1	83.9
N-H	CS(=O)(=O)c1ccc2cc(C[NH])oc2c1 + [H] (hydrogen atom)	100.8
C-H	[CH2]S(=O)(=O)c1ccc2cc(CN)oc2c1 + [H] (hydrogen atom)	104.1
C-C	CS(=O)(=O)c1ccc2c[c]oc2c1 + [CH2]N	105.6
C-H	CS(=O)(=O)c1c[c]c2cc(CN)oc2c1 + [H] (hydrogen atom)	113.9
C-H	CS(=O)(=O)c1[c]cc2cc(CN)oc2c1 + [H] (hydrogen atom)	114.9
C-H	CS(=O)(=O)c1[c]c2oc(CN)cc2cc1 + [H] (hydrogen atom)	116.8
C-H	CS(=O)(=O)c1ccc2[c]c(CN)oc2c1 + [H] (hydrogen atom)	120.5

### COC(=O)C1CCN(F)C(=O)C1

bond	radicals formed	bond dissociation enthalpy (kcal/mol)
F-N	COC(=O)C1CC[N]C(=O)C1 + [F] (fluorine atom)	71.7
C-O	[CH3] (methyl radical) + [O]C(=O)C1CCN(F)C(=O)C1	89.1
C-H	COC(=O)[C]1CCN(F)C(=O)C1 + [H] (hydrogen atom)	91.5
C-C	CO[C]=O + O=C1C[CH]CCN1F	91.7
C-H	COC(=O)C1C[CH]N(F)C(=O)C1 + [H] (hydrogen atom)	94.7
C-H	COC(=O)C1[CH]C(=O)N(F)CC1 + [H] (hydrogen atom)	95.0
C-H	[CH2]OC(=O)C1CCN(F)C(=O)C1 + [H] (hydrogen atom)	99.8
C-O	C[O] (methoxy radical) + O=[C]C1CCN(F)C(=O)C1	101.1
C-H	COC(=O)C1[CH]CN(F)C(=O)C1 + [H] (hydrogen atom)	101.4

### NC(=O)c1cnc(Br)o1

bond	radicals formed	bond dissociation enthalpy (kcal/mol)
C-Br	NC(=O)c1cn[c]o1 + [Br] (bromine atom)	84.1
C-N	[NH2] (amino radical) + O=[C]c1cnc(Br)o1	100.9
C-C	N[C]=O + Brc1nc[c]o1	110.4
N-H	[NH]C(=O)c1cnc(Br)o1 + [H] (hydrogen atom)	113.5
C-H	NC(=O)c1[c]nc(Br)o1 + [H] (hydrogen atom)	120.7

### CCc1ccc2nc(C(F)(F)F)[nH]c2c1

bond	radicals formed	bond dissociation enthalpy (kcal/mol)
C-C	[CH3] (methyl radical) + [CH2]c1ccc2nc(C(F)(F)F)[nH]c2c1	77.3
C-H	C[CH]c1ccc2nc(C(F)(F)F)[nH]c2c1 + [H] (hydrogen atom)	86.9
N-H	CCc1ccc2c(c1)[N]C(C(F)(F)F)=N2 + [H] (hydrogen atom)	98.6
C-H	[CH2]Cc1ccc2nc(C(F)(F)F)[nH]c2c1 + [H] (hydrogen atom)	101.7
C-C	[CH2]C (ethyl radical) + FC(F)(F)c1nc2cc[c]cc2[nH]1	102.7
C-C	CCc1ccc2n[c][nH]c2c1 + F[C](F)F	110.6
C-H	CCc1[c]cc2nc(C(F)(F)F)[nH]c2c1 + [H] (hydrogen atom)	113.1
C-H	CCc1[c]c2[nH]c(C(F)(F)F)nc2cc1 + [H] (hydrogen atom)	113.8
C-H	CCc1c[c]c2nc(C(F)(F)F)[nH]c2c1 + [H] (hydrogen atom)	114.8
C-F	CCc1ccc2nc([C](F)F)[nH]c2c1 + [F] (fluorine atom)	118.9

### CC(=O)OC(C)(C)Cc1ccccc1

bond	radicals formed	bond dissociation enthalpy (kcal/mol)
C-C	C[C](C)OC(C)=O + [CH2]c1ccccc1 (benzyl radical)	77.0
C-O	CC([O])=O + C[C](C)Cc1ccccc1	88.7
C-C	C[C](Cc1ccccc1)OC(C)=O + [CH3] (methyl radical)	88.9
C-H	CC(=O)OC(C)(C)[CH]c1ccccc1 + [H] (hydrogen atom)	90.2
C-C	[CH3] (methyl radical) + CC(C)(Cc1ccccc1)O[C]=O	92.2
C-H	[CH2]C(=O)OC(C)(C)Cc1ccccc1 + [H] (hydrogen atom)	98.6
C-O	C[C]=O (acetyl radical) + CC(C)([O])Cc1ccccc1	99.2
C-H	[CH2]C(C)(Cc1ccccc1)OC(C)=O + [H] (hydrogen atom)	102.6
C-C	[CH2]C(C)(C)OC(C)=O + [c]1ccccc1 (phenyl radical)	104.0
C-H	CC(=O)OC(C)(C)Cc1[c]cccc1 + [H] (hydrogen atom)	112.0
C-H	CC(=O)OC(C)(C)Cc1c[c]ccc1 + [H] (hydrogen atom)	112.4
C-H	CC(=O)OC(C)(C)Cc1cc[c]cc1 + [H] (hydrogen atom)	112.9

### N#CC1CCC(SCC=O)C1S(N)(=O)=O

bond	radicals formed	bond dissociation enthalpy (kcal/mol)
C-S	N#CC1CCC([S])C1S(N)(=O)=O + [CH2]C=O	69.1
C-S	N#CC1[CH]C(SCC=O)CC1 + N[S](=O)=O	72.1
C-S	N#CC1CC[CH]C1S(N)(=O)=O + O=CC[S]	72.2
C-C	[CH2]SC1CCC(C#N)C1S(N)(=O)=O + [CH]=O (formyl radical)	76.5
N-S	N#CC1CCC(SCC=O)C1[S](=O)=O + [NH2] (amino radical)	78.9
C-H	N#CC1CCC(S[CH]C=O)C1S(N)(=O)=O + [H] (hydrogen atom)	84.7
C-H	N#CC1CCC(SC[C]=O)C1S(N)(=O)=O + [H] (hydrogen atom)	89.7
C-H	N#C[C]1CCC(SCC=O)C1S(N)(=O)=O + [H] (hydrogen atom)	89.8
C-H	N#CC1CC[C](SCC=O)C1S(N)(=O)=O + [H] (hydrogen atom)	90.7
C-H	N#CC1CCC(SCC=O)[C]1S(N)(=O)=O + [H] (hydrogen atom)	96.5
C-H	N#CC1C[CH]C(SCC=O)C1S(N)(=O)=O + [H] (hydrogen atom)	98.7
C-H	N#CC1[CH]CC(SCC=O)C1S(N)(=O)=O + [H] (hydrogen atom)	99.6
N-H	N#CC1CCC(SCC=O)C1S([NH])(=O)=O + [H] (hydrogen atom)	107.6
C-C	[C]#N + NS(=O)(=O)C1[CH]CCC1SCC=O	117.4

### Clc1cc(-c2ccccc2)ccn1

bond	radicals formed	bond dissociation enthalpy (kcal/mol)
C-Cl	[Cl] (chlorine atom) + [c]1cc(-c2ccccc2)ccn1	93.1
C-H	Clc1cc(-c2ccccc2)c[c]n1 + [H] (hydrogen atom)	108.4
C-H	Clc1cc(-c2[c]cccc2)ccn1 + [H] (hydrogen atom)	112.7
C-H	Clc1cc(-c2c[c]ccc2)ccn1 + [H] (hydrogen atom)	112.9
C-H	Clc1cc(-c2cc[c]cc2)ccn1 + [H] (hydrogen atom)	113.1
C-H	Clc1cc(-c2ccccc2)[c]cn1 + [H] (hydrogen atom)	114.1
C-H	Clc1[c]c(-c2ccccc2)ccn1 + [H] (hydrogen atom)	114.3
C-C	Clc1c[c]ccn1 + [c]1ccccc1 (phenyl radical)	118.3